Effects of one substituent (calculated, isolated molecules, 298.15 K, machine-learned potential, ±0.02 eV)

Bond dissociation enthalpy

{"substituent": "methylsulfonyl", "molecule": "COC(=O)CNCS(C)(=O)=O", "product": "COC(=O)[CH]NCS(C)(=O)=O + [H]", "bond_dissociation_enthalpy_ev": 3.612}
{"substituent": "acetamido", "molecule": "COC(=O)CNCNC(C)=O", "product": "COC(=O)[CH]NCNC(C)=O + [H]", "bond_dissociation_enthalpy_ev": 3.485}
{"substituent": "amino", "molecule": "COC(=O)CNCN", "product": "COC(=O)[CH]NCN + [H]", "bond_dissociation_enthalpy_ev": 3.446}
{"substituent": "dimethylamino", "molecule": "COC(=O)CNCN(C)C", "product": "COC(=O)[CH]NCN(C)C + [H]", "bond_dissociation_enthalpy_ev": 3.505}
{"substituent": "fluoro", "molecule": "COC(=O)CNCF", "product": "COC(=O)[CH]NCF + [H]", "bond_dissociation_enthalpy_ev": 3.566}
{"substituent": "isopropyl", "molecule": "COC(=O)CNCC(C)C", "product": "COC(=O)[CH]NCC(C)C + [H]", "bond_dissociation_enthalpy_ev": 3.430}
{"substituent": "methyl", "molecule": "CCNCC(=O)OC", "product": "CCN[CH]C(=O)OC + [H]", "bond_dissociation_enthalpy_ev": 3.454}
{"substituent": "cyano", "molecule": "COC(=O)CNCC#N", "product": "COC(=O)[CH]NCC#N + [H]", "bond_dissociation_enthalpy_ev": 3.623}
{"substituent": "hydroxymethyl", "molecule": "COC(=O)CNCCO", "product": "COC(=O)[CH]NCCO + [H]", "bond_dissociation_enthalpy_ev": 3.536}
{"substituent": "cyclopropyl", "molecule": "COC(=O)CNCC1CC1", "product": "COC(=O)[CH]NCC1CC1 + [H]", "bond_dissociation_enthalpy_ev": 3.465}
{"substituent": "hydroxy", "molecule": "COC(=O)CNCO", "product": "COC(=O)[CH]NCO + [H]", "bond_dissociation_enthalpy_ev": 3.491}
{"substituent": "aminomethyl", "molecule": "COC(=O)CNCCN", "product": "COC(=O)[CH]NCCN + [H]", "bond_dissociation_enthalpy_ev": 3.494}

Deprotonation enthalpy

{"substituent": "hydroxymethyl", "molecule": "COCCC(=O)CCO", "product": "COC[CH-]C(=O)CCO", "deprotonation_enthalpy_ev": 15.171}
{"substituent": "4-(trifluoromethyl)phenyl", "molecule": "COCCC(=O)Cc1ccc(C(F)(F)F)cc1", "product": "COC[CH-]C(=O)Cc1ccc(C(F)(F)F)cc1", "deprotonation_enthalpy_ev": 15.152}
{"substituent": "methyl", "molecule": "CCC(=O)CCOC", "product": "CCC(=O)[CH-]COC", "deprotonation_enthalpy_ev": 15.613}
{"substituent": "propynyl", "molecule": "CC#CCC(=O)CCOC", "product": "CC#CCC(=O)[CH-]COC", "deprotonation_enthalpy_ev": 15.493}
{"substituent": "hydroxy", "molecule": "COCCC(=O)CO", "product": "COC[CH-]C(=O)CO", "deprotonation_enthalpy_ev": 15.246}
{"substituent": "oxiranyl", "molecule": "COCCC(=O)CC1CO1", "product": "COC[CH-]C(=O)CC1CO1", "deprotonation_enthalpy_ev": 15.356}
{"substituent": "H", "molecule": "COCCC(C)=O", "product": "COC[CH-]C(C)=O", "deprotonation_enthalpy_ev": 15.619}
{"substituent": "4-methylphenyl", "molecule": "COCCC(=O)Cc1ccc(C)cc1", "product": "COC[CH-]C(=O)Cc1ccc(C)cc1", "deprotonation_enthalpy_ev": 15.424}

{"substituent": "carboxy", "molecule": "C#CC(N)C(=O)OCC(=O)O", "product": "C#CC([NH-])C(=O)OCC(=O)O", "deprotonation_enthalpy_ev": 16.364}
{"substituent": "vinyl", "molecule": "C#CC(N)C(=O)OCC=C", "product": "C#CC([NH-])C(=O)OCC=C", "deprotonation_enthalpy_ev": 16.478}
{"substituent": "isopropyl", "molecule": "C#CC(N)C(=O)OCC(C)C", "product": "C#CC([NH-])C(=O)OCC(C)C", "deprotonation_enthalpy_ev": 16.517}
{"substituent": "carbamoyl", "molecule": "C#CC(N)C(=O)OCC(N)=O", "product": "C#CC([NH-])C(=O)OCC(N)=O", "deprotonation_enthalpy_ev": 15.594}
{"substituent": "bromo", "molecule": "C#CC(N)C(=O)OCBr", "product": "C#CC([NH-])C(=O)OCBr", "deprotonation_enthalpy_ev": 16.120}
{"substituent": "trifluoromethyl", "molecule": "C#CC(N)C(=O)OCC(F)(F)F", "product": "C#CC([NH-])C(=O)OCC(F)(F)F", "deprotonation_enthalpy_ev": 16.205}
{"substituent": "methylthio", "molecule": "C#CC(N)C(=O)OCSC", "product": "C#CC([NH-])C(=O)OCSC", "deprotonation_enthalpy_ev": 16.236}
{"substituent": "benzyl", "molecule": "C#CC(N)C(=O)OCCc1ccccc1", "product": "C#CC([NH-])C(=O)OCCc1ccccc1", "deprotonation_enthalpy_ev": 16.488}
{"substituent": "acetyl", "molecule": "C#CC(N)C(=O)OCC(C)=O", "product": "C#CC([NH-])C(=O)OCC(C)=O", "deprotonation_enthalpy_ev": 16.129}
{"substituent": "mercapto", "molecule": "C#CC(N)C(=O)OCS", "product": "C#CC([NH-])C(=O)OCS", "deprotonation_enthalpy_ev": 16.368}
{"substituent": "hydroxy", "molecule": "C#CC(N)C(=O)OCO", "product": "C#CC([NH-])C(=O)OCO", "deprotonation_enthalpy_ev": 16.305}
{"substituent": "methyl", "molecule": "C#CC(N)C(=O)OCC", "product": "C#CC([NH-])C(=O)OCC", "deprotonation_enthalpy_ev": 16.517}